Computed electron affinities of radicals (isolated molecules, 298.15 K, ±0.02 eV):

radical: anion, electron affinity (eV)
COCC=NC[NH]: COCC=NC[NH-], 1.172
COCC=NC[O]: COCC=NC[O-], 2.404
[CH2]C(=O)OCN=CCOC: [CH2-]C(=O)OCN=CCOC, 2.034
COCN=C[CH]C#N: COCN=C[CH-]C#N, 2.457
COCN=C[CH]C(N)=O: COCN=C[CH-]C(N)=O, 2.411
COCN=CCC([NH])=O: COCN=CCC([NH-])=O, 3.162